# Bond dissociation enthalpies of C#Cc1coc(F)n1, calculated (isolated molecules, 298.15 K, from a machine-learned potential, ±1.9 kJ/mol)

bond: radicals formed, bond dissociation enthalpy (kJ/mol)
C-H: C#Cc1[c]oc(F)n1 + [H], 514.6
C-F: C#Cc1co[c]n1 + [F], 548.8
C-H: [C]#Cc1coc(F)n1 + [H], 549.5
C-C: [C]#C + Fc1n[c]co1, 606.9